Relaxed molecules, calculated positions (pm). Atoms in the order of the SMILES, hydrogens last

C/C(=C/P(C)C)CCO

C2=C3 Z: C7 and P4 on the same side

atom x y z
C1 -181.6 -176.6 -90.9
C2 -57.4 -98.2 -59.9
C3 -34.2 -50.1 63.2
P4 106.6 53.8 109.9
C5 149.7 -23.6 270.9
C6 13.5 199.7 171.4
C7 34.7 -75.3 -176.6
C8 1.4 51.4 -255.3
O9 20.0 169.4 -179.2
H10 -155.9 -278.6 -120.3
H11 -235.3 -132.0 -174.8
H12 -248.7 -180.9 -5.4
H13 -107.9 -70.5 140.8
H14 197.8 -119.7 253.8
H15 61.3 -38.6 333.1
H16 219.7 40.7 324.3
H17 -34.0 248.9 86.8
H18 -63.0 170.9 243.8
H19 82.4 269.7 218.6
H20 138.2 -68.5 -143.0
H21 28.1 -160.2 -245.2
H22 62.5 54.0 -345.8
H23 -103.3 51.5 -285.7
H24 105.2 162.6 -134.8

C=C(C)C[C@@H](CN)[S@@](C)=O

C5 [C@@H]: H18, C6, S8 clockwise seen from C4

atom x y z
C1 -93.2 -277.5 -83.0
C2 -71.3 -147.8 -105.7
C3 -171.8 -61.1 -175.6
C4 56.7 -81.6 -61.9
C5 33.8 31.6 38.7
C6 -18.0 -19.0 172.9
N7 -83.9 88.7 245.5
S8 193.5 115.0 67.3
C9 185.8 226.2 -73.6
O10 179.6 201.4 187.7
H11 -184.5 -325.4 -115.5
H12 -20.2 -338.7 -31.8
H13 -126.1 -9.1 -260.1
H14 -211.4 15.2 -108.4
H15 -255.3 -120.1 -212.6
H16 107.7 -42.4 -150.4
H17 123.0 -155.9 -17.2
H18 -35.9 106.6 0.8
H19 65.3 -65.7 227.4
H20 -91.1 -97.4 152.7
H21 -14.4 158.2 270.6
H22 -124.5 53.4 331.0
H23 178.5 169.6 -166.2
H24 277.7 284.4 -73.0
H25 99.9 291.5 -60.1

C=C[C@@H](CCO)OC/C=C\SC

C3 [C@@H]: H16, C4, O7 clockwise seen from C2
C9=C10 Z: C8 and S11 on the same side

atom x y z
C1 -29.6 -215.3 248.8
C2 -6.7 -87.8 218.4
C3 -104.6 -0.3 146.2
C4 -149.3 116.9 232.0
C5 -243.6 212.1 160.0
O6 -177.5 295.0 66.4
O7 -47.3 53.6 27.1
C8 -20.0 -45.3 -71.3
C9 18.9 24.0 -197.0
C10 119.4 -14.1 -276.6
S11 218.9 -155.4 -249.8
C12 365.7 -104.9 -341.3
H13 42.6 -274.5 303.2
H14 -122.3 -263.6 220.5
H15 86.8 -40.4 246.6
H16 -192.4 -60.3 118.4
H17 -61.8 172.6 266.4
H18 -199.1 76.0 320.2
H19 -323.5 154.7 111.4
H20 -290.5 278.9 232.0
H21 -120.7 236.6 15.2
H22 59.8 -112.1 -37.6
H23 -110.1 -106.1 -86.7
H24 -40.8 109.5 -226.0
H25 140.3 40.5 -367.8
H26 340.6 -84.3 -445.0
H27 435.3 -188.3 -337.6
H28 411.7 -17.7 -295.7

CC(C)[C@@H](CO)CC(F)F

C4 [C@@H]: H18, C5, C7 clockwise seen from C2

atom x y z
C1 -2.3 32.1 223.6
C2 53.0 77.0 88.7
C3 36.2 228.3 76.2
C4 -14.4 -0.4 -25.9
C5 12.2 64.2 -160.8
O6 -43.2 -19.5 -261.9
C7 32.3 -146.6 -27.9
C8 -75.4 -244.0 -66.8
F9 -174.8 -242.4 26.9
F10 -24.5 -370.5 -66.8
H11 3.2 -75.6 237.8
H12 52.1 79.6 305.2
H13 -107.3 61.1 232.0
H14 160.1 54.2 85.3
H15 76.7 277.9 164.4
H16 -69.5 254.6 69.2
H17 87.3 269.1 -10.9
H18 -122.4 2.2 -8.4
H19 120.4 74.9 -175.4
H20 -33.2 163.2 -165.4
H21 -29.5 22.5 -346.9
H22 67.9 -178.0 70.2
H23 114.8 -158.8 -98.3
H24 -120.2 -225.2 -163.7

C#C[C@@H]1C=C1C=O

atom x y z
C1 102.9 226.5 -108.9
C2 31.2 131.1 -91.4
C3 -55.5 17.3 -70.2
C4 -130.8 3.8 60.3
C5 -30.5 -77.0 44.2
C6 54.3 -183.7 97.1
O7 147.2 -231.1 36.3
H8 166.6 309.9 -124.4
H9 -101.4 -21.9 -160.3
H10 -211.2 43.7 119.2
H11 27.1 -218.6 197.9

OB(O)[C@@H](O)[C@H](O)COC(F)(F)F

C4 [C@@H]: H16, O5, C6 clockwise seen from B2
C6 [C@H]: H18, O7, C8 anticlockwise seen from C4

atom x y z
O1 209.4 87.2 231.1
B2 118.4 156.5 158.2
O3 114.3 291.9 161.4
C4 14.8 74.4 70.0
O5 -63.0 170.2 -4.7
C6 86.7 -18.9 -26.3
O7 170.0 55.0 -113.7
C8 -7.6 -101.8 -111.5
O9 -90.8 -178.5 -22.6
C10 -198.5 -233.5 -79.1
F11 -168.3 -311.5 -183.2
F12 -261.1 -306.2 11.3
F13 -284.4 -140.8 -124.7
H14 268.1 144.8 280.3
H15 43.3 323.9 105.0
H16 -50.2 15.2 134.9
H17 -149.5 133.2 -23.1
H18 151.5 -85.0 31.3
H19 117.6 129.5 -144.9
H20 49.1 -168.7 -175.8
H21 -69.7 -36.7 -173.3

C=CC/C=C/C=C/C=C/COC

C4=C5 E: C3 and C6 on opposite sides
C6=C7 E: C5 and C8 on opposite sides
C8=C9 E: C7 and C10 on opposite sides

atom x y z
C1 -496.2 55.1 -35.2
C2 -485.6 180.9 7.0
C3 -356.8 257.2 21.7
C4 -238.1 189.6 -38.4
C5 -131.3 147.9 31.1
C6 -16.6 83.0 -28.6
C7 90.7 41.3 41.4
C8 205.0 -24.2 -18.6
C9 312.3 -66.1 50.1
C10 430.6 -132.5 -12.6
O11 455.9 -261.2 41.2
C12 357.5 -355.0 3.7
H13 -592.6 6.9 -42.4
H14 -409.2 -2.9 -62.8
H15 -575.5 235.0 34.5
H16 -338.3 276.4 127.8
H17 -370.1 355.5 -24.6
H18 -240.2 173.4 -145.8
H19 -129.0 163.0 138.7
H20 -18.5 68.1 -136.1
H21 92.9 56.4 148.8
H22 202.2 -39.1 -126.1
H23 315.8 -52.7 157.8
H24 521.2 -75.1 6.9
H25 416.5 -138.9 -121.2
H26 352.0 -364.3 -105.3
H27 258.6 -327.3 41.2
H28 386.7 -450.4 46.4

CC(=O)N[C@@H]1COC(=O)[C@@H]1NC(C)=O

atom x y z
C1 -52.4 -59.8 336.5
C2 -121.2 4.5 218.9
O3 -219.2 75.8 230.9
N4 -66.9 -21.8 96.5
C5 -111.9 52.4 -18.9
C6 -250.8 7.7 -64.1
O7 -229.7 -109.2 -146.9
C8 -102.7 -113.3 -188.5
O9 -54.8 -203.2 -251.6
C10 -30.2 11.7 -141.2
N11 108.8 -18.7 -122.0
C12 197.9 84.4 -106.5
C13 343.5 47.1 -114.1
O14 159.5 197.9 -86.2
H15 3.5 17.0 389.8
H16 15.5 -139.4 307.1
H17 -128.1 -99.0 403.8
H18 24.8 -63.1 91.8
H19 -108.8 159.3 0.2
H20 -299.4 84.4 -124.3
H21 -314.6 -20.9 18.6
H22 -43.1 89.7 -216.9
H23 139.9 -104.9 -164.3
H24 394.5 87.6 -27.1
H25 359.6 -60.3 -119.0
H26 386.4 94.0 -202.5